Computed effects of one substituent (isolated molecules, 298.15 K, from a machine-learned potential, ±2 kJ/mol)

Bond dissociation enthalpy

substituent: molecule | product | bond dissociation enthalpy (kJ/mol)
- bromo: CC(C)(Br)CCO | CC(C)(Br)[CH]CO + [H] | 402.5
- chloro: CC(C)(Cl)CCO | CC(C)(Cl)[CH]CO + [H] | 411.0
- phenyl: CC(C)(CCO)c1ccccc1 | CC(C)([CH]CO)c1ccccc1 + [H] | 413.5
- ethyl: CCC(C)(C)CCO | CCC(C)(C)[CH]CO + [H] | 415.1
- H: CC(C)CCO | CC(C)[CH]CO + [H] | 415.6
- isopropyl: CC(C)C(C)(C)CCO | CC(C)C(C)(C)[CH]CO + [H] | 415.7
- methoxy: COC(C)(C)CCO | COC(C)(C)[CH]CO + [H] | 418.2
- methoxycarbonyl: COC(=O)C(C)(C)CCO | COC(=O)C(C)(C)[CH]CO + [H] | 418.2

Proton affinity

substituent: molecule | product | proton affinity (kJ/mol)
- cyano: N#CN1CCOC(C(F)(F)F)C1 | N#CN1CC[OH+]C(C(F)(F)F)C1 | 723.8
- nitro: O=[N+]([O-])N1CCOC(C(F)(F)F)C1 | O=[N+]([O-])N1CC[OH+]C(C(F)(F)F)C1 | 726.2
- acetoxy: CC(=O)ON1CCOC(C(F)(F)F)C1 | CC(=O)ON1CC[OH+]C(C(F)(F)F)C1 | 766.7
- vinyl: C=CN1CCOC(C(F)(F)F)C1 | C=CN1CC[OH+]C(C(F)(F)F)C1 | 769.0
- hydroxy: ON1CCOC(C(F)(F)F)C1 | ON1CC[OH+]C(C(F)(F)F)C1 | 773.0
- phenyl: FC(F)(F)C1CN(c2ccccc2)CCO1 | FC(F)(F)C1CN(c2ccccc2)CC[OH+]1 | 778.5
- ethyl: CCN1CCOC(C(F)(F)F)C1 | CCN1CC[OH+]C(C(F)(F)F)C1 | 783.8
- benzyl: FC(F)(F)C1CN(Cc2ccccc2)CCO1 | FC(F)(F)C1CN(Cc2ccccc2)CC[OH+]1 | 796.7

Reduction of the nitro group with hydrogen with [H][H] + [H][H] + [H][H]

substituent: molecule | product | reaction enthalpy (kJ/mol)
- bromo: O=[N+]([O-])CBr | NCBr + O + O | -483.8
- methylsulfinyl: CS(=O)C[N+](=O)[O-] | CS(=O)CN + O + O | -467.2
- carbamoyl: NC(=O)C[N+](=O)[O-] | NCC(N)=O + O + O | -451.1
- methylthio: CSC[N+](=O)[O-] | CSCN + O + O | -445.1
- 2-furyl: O=[N+]([O-])Cc1ccco1 | NCc1ccco1 + O + O | -443.3
- oxiranyl: O=[N+]([O-])CC1CO1 | NCC1CO1 + O + O | -442.1
- 2-thienyl: O=[N+]([O-])Cc1cccs1 | NCc1cccs1 + O + O | -438.7
- 2-hydroxyethyl: O=[N+]([O-])CCCO | NCCCO + O + O | -436.7